# Reaction thermochemistry (computed, isolated molecules, 298.15 K, from a machine-learned potential, ±0.6 kcal/mol)

| reaction | type | ΔH (kcal/mol) | ΔG (kcal/mol) | log10 K |
| --- | --- | --- | --- | --- |
| CSCS(=O)(=O)O + hydrogen peroxide (OO) -> CS(=O)CS(=O)(=O)O + water (O) | oxidation of the sulfur atom with hydrogen peroxide | -54.6 | -52.0 | 38.1 |
| CSCS(=O)(=O)O + chlorine (ClCl) -> O=S(=O)(O)CSCCl + hydrogen chloride (Cl) | chlorination of a saturated carbon | -25.0 | -24.3 | 17.8 |
| CSCS(=O)(=O)O + chlorine (ClCl) -> CSC(Cl)S(=O)(=O)O + hydrogen chloride (Cl) | chlorination of a saturated carbon | -21.4 | -20.8 | 15.2 |
| OCCc1nnon1 -> O=CCc1nnon1 + hydrogen ([H][H]) | loss of hydrogen from the alcohol | 20.5 | 11.3 | -8.3 |
| OCCc1nnon1 + methane (C) -> ethanol (CCO) + Cc1nnon1 | exchange of groups with methane | 2.7 | 0.1 | -0.1 |
| OCCc1nnon1 + chlorine (ClCl) -> OC(Cl)Cc1nnon1 + hydrogen chloride (Cl) | chlorination of a saturated carbon | -32.3 | -31.5 | 23.1 |
| OCCc1nnon1 + methane (C) -> CCc1nnon1 + methanol (CO) | exchange of groups with methane | 6.0 | 3.5 | -2.6 |
| OCCc1nnon1 + chlorine (ClCl) -> OCC(Cl)c1nnon1 + hydrogen chloride (Cl) | chlorination of a saturated carbon | -25.5 | -25.0 | 18.3 |
| OCCc1nnon1 -> C=Cc1nnon1 + water (O) | loss of water | 8.3 | -2.9 | 2.1 |
| FCc1cccc(F)c1 + chlorine (ClCl) -> Fc1cccc(C(F)Cl)c1 + hydrogen chloride (Cl) | chlorination of a saturated carbon | -30.0 | -29.1 | 21.3 |
| FCc1cccc(F)c1 + chlorine (ClCl) -> FCc1cccc(F)c1Cl + hydrogen chloride (Cl) | chlorination of the aromatic ring | -27.2 | -26.4 | 19.4 |
| FCc1cccc(F)c1 + chlorine (ClCl) -> FCc1cc(F)ccc1Cl + hydrogen chloride (Cl) | chlorination of the aromatic ring | -29.3 | -28.5 | 20.9 |
| FCc1cccc(F)c1 + nitric acid (O[N+](=O)[O-]) -> O=[N+]([O-])c1cc(F)cc(CF)c1 + water (O) | nitration of the aromatic ring with nitric acid | -28.9 | -27.5 | 20.1 |
| FCc1cccc(F)c1 + methane (C) -> fluoromethane (CF) + Cc1cccc(F)c1 | exchange of groups with methane | 3.5 | 1.9 | -1.4 |
| FCc1cccc(F)c1 + nitric acid (O[N+](=O)[O-]) -> O=[N+]([O-])c1ccc(CF)cc1F + water (O) | nitration of the aromatic ring with nitric acid | -23.1 | -21.8 | 15.9 |
| NCBCCF + chlorine (ClCl) -> NCBC(Cl)CF + hydrogen chloride (Cl) | chlorination of a saturated carbon | -27.8 | -27.2 | 19.9 |
| NCBCCF + methane (C) -> CCBCN + fluoromethane (CF) | exchange of groups with methane | 7.0 | 5.5 | -4.1 |
| NCBCCF + methane (C) -> CBCN + CCF | exchange of groups with methane | 0.8 | -1.4 | 1.0 |
| CON=CC=C[SiH3] + chlorine (ClCl) -> [SiH3]C=CC=NOCCl + hydrogen chloride (Cl) | chlorination of a saturated carbon | -30.6 | -29.9 | 21.9 |
| CON=CC=C[SiH3] + bromine (BrBr) -> CON=CC(Br)C([SiH3])Br | addition of bromine to the C=C bond | -21.8 | -10.3 | 7.5 |
| CON=CC=C[SiH3] + hydrogen ([H][H]) -> CON=CCC[SiH3] | hydrogenation of the C=C bond | -24.6 | -16.3 | 11.9 |
| CON=CC=C[SiH3] + hydrogen chloride (Cl) -> CON=CC(Cl)C[SiH3] | addition of hydrogen chloride to the C=C bond | -10.3 | 1.3 | -1.0 |
| CON=CC=C[SiH3] + water (O) -> CON=CC(O)C[SiH3] | addition of water to the C=C bond | -6.2 | 5.1 | -3.7 |
| CON=CC=C[SiH3] + methane (C) -> C=C[SiH3] + CC=NOC | exchange of groups with methane | 8.3 | 6.3 | -4.6 |
| CON=CC=C[SiH3] + hydrogen bromide (Br) -> CON=CCC([SiH3])Br | addition of hydrogen bromide to the C=C bond | -11.4 | 0.5 | -0.3 |
| CON=CC=C[SiH3] + hydrogen chloride (Cl) -> CON=CCC([SiH3])Cl | addition of hydrogen chloride to the C=C bond | -8.5 | 3.2 | -2.3 |
| C=Cc1ncn[nH]1 + 1,3-butadiene (C=CC=C) -> C1=CCC(c2ncn[nH]2)CC1 | Diels-Alder reaction with 1,3-butadiene | -39.1 | -24.2 | 17.7 |
| C=Cc1ncn[nH]1 + hydrogen bromide (Br) -> CC(Br)c1ncn[nH]1 | addition of hydrogen bromide to the C=C bond | -16.1 | -5.3 | 3.9 |
| C=Cc1ncn[nH]1 + nitric acid (O[N+](=O)[O-]) -> C=Cc1nc([N+](=O)[O-])n[nH]1 + water (O) | nitration of the aromatic ring with nitric acid | -22.1 | -20.9 | 15.3 |
| C=Cc1ncn[nH]1 + chlorine (ClCl) -> C=Cc1nc(Cl)n[nH]1 + hydrogen chloride (Cl) | chlorination of the aromatic ring | -26.9 | -26.4 | 19.4 |
| C=Cc1ncn[nH]1 + bromine (BrBr) -> BrCC(Br)c1ncn[nH]1 | addition of bromine to the C=C bond | -24.5 | -13.5 | 9.9 |
| C=Cc1ncn[nH]1 + hydrogen chloride (Cl) -> ClCCc1ncn[nH]1 | addition of hydrogen chloride to the C=C bond | -13.6 | -3.0 | 2.2 |
| C=Cc1ncn[nH]1 + hydrogen ([H][H]) -> CCc1ncn[nH]1 | hydrogenation of the C=C bond | -29.0 | -20.7 | 15.2 |
| C=Cc1ncn[nH]1 + water (O) -> OCCc1ncn[nH]1 | addition of water to the C=C bond | -10.1 | 1.4 | -1.0 |